**Computed electron affinities of radicals (isolated molecules, 298.15 K, ±0.4 kcal/mol)**

radical: anion | electron affinity (kcal/mol)
C=CCCC(F)C[NH]: C=CCCC(F)C[NH-] | 26.1
CC#CC(C)C[NH]: CC#CC(C)C[NH-] | 20.9